**Conformers (computed, isolated molecules, atoms numbered as in the SMILES, hydrogens last, ±0.1 kcal/mol)**

**CC(=O)/C=C(/C)c1ccc(C(F)(F)F)cc1**

| conformer | shape | relative energy (kcal/mol) |
| --- | --- | --- |
| 1 | C1-C2-C4-C5 -12°; C4-C5-C7-C8 104°; C9-C10-C11-F12 -91° | 0.00 |
| 2 | C1-C2-C4-C5 174°; C4-C5-C7-C8 -65°; C9-C10-C11-F12 152° | 0.27 |
| 3 | C1-C2-C4-C5 -174°; C4-C5-C7-C8 -115°; C9-C10-C11-F12 -107° | 0.27 |
| 4 | C1-C2-C4-C5 -54°; C4-C5-C7-C8 -49°; C9-C10-C11-F12 -160° | 0.36 |

**CC(=O)/C=C(\C)c1ccc(C(F)(F)F)cc1**

| conformer | shape | relative energy (kcal/mol) |
| --- | --- | --- |
| 1 | C1-C2-C4-C5 -170°; C4-C5-C7-C8 -36°; C9-C10-C11-F12 -98° | 0.00 |
| 2 | C1-C2-C4-C5 -163°; C4-C5-C7-C8 -136°; C9-C10-C11-F12 -124° | 0.47 |
| 3 | C1-C2-C4-C5 -16°; C4-C5-C7-C8 -145°; C9-C10-C11-F12 -83° | 2.55 |

**CC(=O)/C=C(/C)c1ccc(N)cc1**

| conformer | shape | relative energy (kcal/mol) |
| --- | --- | --- |
| 1 | C1-C2-C4-C5 -25°; C4-C5-C7-C8 124°; C9-C10-N11-H23 -27° | 0.00 |
| 2 | C1-C2-C4-C5 26°; C4-C5-C7-C8 -127°; C9-C10-N11-H23 -26° | 0.00 |
| 3 | C1-C2-C4-C5 33°; C4-C5-C7-C8 -133°; C9-C10-N11-H23 -26° | 0.04 |
| 4 | C1-C2-C4-C5 -177°; C4-C5-C7-C8 -51°; C9-C10-N11-H23 156° | 1.18 |

**CC(=O)C/C(C)=C/C1CCC1**

| conformer | shape | relative energy (kcal/mol) |
| --- | --- | --- |
| 1 | C1-C2-C4-C5 -85°; C2-C4-C5-C6 -73°; C5-C7-C8-C9 -131° | 0.00 |
| 2 | C1-C2-C4-C5 -172°; C2-C4-C5-C6 69°; C5-C7-C8-C9 -123° | 0.63 |
| 3 | C1-C2-C4-C5 177°; C2-C4-C5-C6 -70°; C5-C7-C8-C9 128° | 0.64 |

**CC(=O)C/C(C)=C/O**

| conformer | shape | relative energy (kcal/mol) |
| --- | --- | --- |
| 1 | C1-C2-C4-C5 -80°; C2-C4-C5-C6 -65°; C5-C7-O8-H18 0° | 0.00 |
| 2 | C1-C2-C4-C5 179°; C2-C4-C5-C6 -67°; C5-C7-O8-H18 5° | 0.35 |
| 3 | C1-C2-C4-C5 -65°; C2-C4-C5-C6 -62°; C5-C7-O8-H18 -177° | 0.49 |
| 4 | C1-C2-C4-C5 168°; C2-C4-C5-C6 -67°; C5-C7-O8-H18 179° | 1.05 |
| 5 | C1-C2-C4-C5 -83°; C2-C4-C5-C6 155°; C5-C7-O8-H18 177° | 1.65 |

**CC(=O)C/C(C)=C\OC(C)=O**

| conformer | shape | relative energy (kcal/mol) |
| --- | --- | --- |
| 1 | C1-C2-C4-C5 -86°; C2-C4-C5-C6 -77°; C5-C7-O8-C9 176°; C7-O8-C9-C10 180° | 0.00 |
| 2 | C1-C2-C4-C5 -86°; C2-C4-C5-C6 -77°; C5-C7-O8-C9 -176°; C7-O8-C9-C10 -178° | 0.05 |
| 3 | C1-C2-C4-C5 -178°; C2-C4-C5-C6 -75°; C5-C7-O8-C9 177°; C7-O8-C9-C10 178° | 0.65 |
| 4 | C1-C2-C4-C5 -176°; C2-C4-C5-C6 72°; C5-C7-O8-C9 178°; C7-O8-C9-C10 179° | 0.68 |